A distorted molecule: calculated positions (nm) and forces (kJ/mol/nm, ±9); atoms in the order of the SMILES, hydrogens last

## C=C(O)/C=C\F

Energy above the relaxed shape: 377.6 kJ/mol

11
positions, forces
C -0.0197 0.1483 0.1320 -1456 -307 3223
C 0.0120 0.0754 0.0340 1499 -6028 -7478
O 0.0885 0.1112 -0.0813 -4435 16646 20702
C -0.0343 -0.0673 0.0159 3366 562 -6634
C -0.0236 -0.1609 -0.0904 2004 5457 2628
F 0.0649 -0.1200 -0.1886 -1032 -1562 -138
H -0.0770 0.0964 0.2122 595 1116 -591
H 0.0329 0.2355 0.1336 572 2635 811
H 0.1019 0.0663 -0.1394 3417 -15239 -17500
H -0.0910 -0.1074 0.0791 -4525 -2540 5585
H -0.0643 -0.2584 -0.0855 -4 -739 -607